**Reaction energies, calculated (gas phase, 298.15 K, ±0.6 kcal/mol)**

reaction: ΔH (kcal/mol); ΔG (kcal/mol); log10 K
NC1C=CCCS1 + water (O) -> NC1SCCCC1O: -14.3; -2.4; 1.8
NC1SCCC(Cl)C1O + hydrogen chloride (Cl) -> NC1SCCCC1O + chlorine (ClCl): 29.7; 28.9; -21.2
NC1=CCCCS1 + water (O) -> NC1SCCCC1O: -9.6; 2.3; -1.7
NC1SCCCC1=O + hydrogen ([H][H]) -> NC1SCCCC1O: -18.6; -9.4; 6.9
NC1SCC(Cl)CC1O + hydrogen chloride (Cl) -> NC1SCCCC1O + chlorine (ClCl): 31.2; 30.7; -22.5
NC1C(O)CCCS1=O + water (O) -> NC1SCCCC1O + hydrogen peroxide (OO): 51.1; 49.8; -36.5
CS(=O)(=O)C(Cl)NCS + hydrogen chloride (Cl) -> CS(=O)(=O)CNCS + chlorine (ClCl): 27.2; 26.9; -19.7
CS(=O)(=O)CNC(S)Cl + hydrogen chloride (Cl) -> CS(=O)(=O)CNCS + chlorine (ClCl): 29.7; 29.2; -21.4
NC(O)C(=O)OCC=O + hydrogen ([H][H]) -> NC(O)C(=O)OCCO: -20.9; -12.1; 8.9
CC(=O)OCCO + NCO -> NC(O)C(=O)OCCO + methane (C): -4.1; -1.6; 1.2
NC(O)C(=O)OC(Cl)CO + hydrogen chloride (Cl) -> NC(O)C(=O)OCCO + chlorine (ClCl): 27.7; 27.3; -20.0
CCOC(=O)C(N)O + methanol (CO) -> NC(O)C(=O)OCCO + methane (C): -5.7; -3.5; 2.5
C=COC(=O)C(N)O + water (O) -> NC(O)C(=O)OCCO: -9.8; 1.6; -1.2
NC(O)C(=O)OCC(O)Cl + hydrogen chloride (Cl) -> NC(O)C(=O)OCCO + chlorine (ClCl): 31.3; 30.6; -22.5
NC(=O)C(=O)OCCO + hydrogen ([H][H]) -> NC(O)C(=O)OCCO: -4.3; 4.5; -3.3
NC(O)C(=O)O + ethylene glycol (OCCO) -> NC(O)C(=O)OCCO + water (O): -3.2; -2.3; 1.7
[C-]#[N+]CC(C)C -> [C-]#[N+]CC1CC1 + hydrogen ([H][H]): 38.8; 31.0; -22.7
cyanomethylcyclopropane (N#CCC1CC1) -> [C-]#[N+]CC1CC1: 22.8; 22.6; -16.6
methylcyclopropane (CC1CC1) + methyl isocyanide ([C-]#[N+]C) -> [C-]#[N+]CC1CC1 + methane (C): -4.0; -2.7; 2.0
[C-]#[N+]C(Cl)C1CC1 + hydrogen chloride (Cl) -> [C-]#[N+]CC1CC1 + chlorine (ClCl): 26.4; 25.9; -19.0
[C-]#[N+]CCCC -> [C-]#[N+]CC1CC1 + hydrogen ([H][H]): 36.9; 29.4; -21.5
[C-]#[N+]CC1CC1Cl + hydrogen chloride (Cl) -> [C-]#[N+]CC1CC1 + chlorine (ClCl): 26.8; 26.6; -19.5
O=[N+]([O-])c1c(Cl)n[nH]c1S + water (O) -> Sc1cc(Cl)n[nH]1 + nitric acid (O[N+](=O)[O-]): 24.6; 22.8; -16.7